Computed conformers (gas phase, atoms numbered as in the SMILES, hydrogens last, machine-learned potential, ±0.4 kJ/mol)

**NC(=O)[C@H]1CCc2cncc(/C=C\[C@@H]3CNc4ccoc43)c2NC1**

conformer,shape,relative energy (kJ/mol)
1,H25-N1-C2-O3 2°; N1-C2-C4-C5 116°; C10-C11-C12-C13 117°; C12-C13-C14-C15 -124°,0.0
2,H25-N1-C2-O3 -7°; N1-C2-C4-C5 -109°; C10-C11-C12-C13 63°; C12-C13-C14-C15 -118°,0.1
3,H25-N1-C2-O3 -165°; N1-C2-C4-C5 -110°; C10-C11-C12-C13 -109°; C12-C13-C14-C15 -128°,2.2
4,H25-N1-C2-O3 -178°; N1-C2-C4-C5 -9°; C10-C11-C12-C13 114°; C12-C13-C14-C15 -124°,3.4
5,H25-N1-C2-O3 -7°; N1-C2-C4-C5 -112°; C10-C11-C12-C13 -97°; C12-C13-C14-C15 45°,6.4

**NC(=O)[C@H]1CCc2nc(CCO)cnc21**

conformer,shape,relative energy (kJ/mol)
1,H16-N1-C2-O3 -165°; N1-C2-C4-C5 -163°; N8-C9-C10-C11 -36°; C9-C10-C11-O12 71°; C10-C11-O12-H27 -56°; hydrogen bond N1-H···N14 2.10 Å; hydrogen bond O12-H···N8 2.06 Å,0.0
2,H16-N1-C2-O3 -166°; N1-C2-C4-C5 -174°; N8-C9-C10-C11 44°; C9-C10-C11-O12 -71°; C10-C11-O12-H27 52°; hydrogen bond O12-H···N8 2.06 Å,0.2
3,H16-N1-C2-O3 -166°; N1-C2-C4-C5 -174°; N8-C9-C10-C11 -42°; C9-C10-C11-O12 71°; C10-C11-O12-H27 -52°; hydrogen bond O12-H···N8 2.05 Å,0.3
4,H16-N1-C2-O3 -165°; N1-C2-C4-C5 -161°; N8-C9-C10-C11 74°; C9-C10-C11-O12 65°; C10-C11-O12-H27 -173°; hydrogen bond N1-H···N14 2.07 Å,6.8

**NC(=O)[C@H]1CCc2nnc(CCO)cc2C1**

conformer,shape,relative energy (kJ/mol)
1,H17-N1-C2-O3 178°; N1-C2-C4-C5 100°; N9-C10-C11-C12 -24°; C10-C11-C12-O13 69°; C11-C12-O13-H28 -61°; hydrogen bond O13-H···N9 2.05 Å,0.0
2,H17-N1-C2-O3 -179°; N1-C2-C4-C5 98°; N9-C10-C11-C12 -36°; C10-C11-C12-O13 70°; C11-C12-O13-H28 -55°; hydrogen bond O13-H···N9 2.03 Å,0.2
3,H17-N1-C2-O3 -177°; N1-C2-C4-C5 -6°; N9-C10-C11-C12 -32°; C10-C11-C12-O13 70°; C11-C12-O13-H28 -57°; hydrogen bond O13-H···N9 2.04 Å,5.3
4,H17-N1-C2-O3 10°; N1-C2-C4-C5 -173°; N9-C10-C11-C12 18°; C10-C11-C12-O13 -68°; C11-C12-O13-H28 64°; hydrogen bond O13-H···N9 2.07 Å,10.2

**NC(=O)[C@H]1CN[C@](C=O)(CCc2ccccc2)Cc2cncnc21**

conformer,shape,relative energy (kJ/mol)
1,H25-N1-C2-O3 -11°; N1-C2-C4-C5 162°; N6-C7-C8-O9 168°; N6-C7-C10-C11 44°; C7-C10-C11-C12 55°; hydrogen bond N1-H···N23 2.29 Å,0.0
2,H25-N1-C2-O3 -11°; N1-C2-C4-C5 156°; N6-C7-C8-O9 -14°; N6-C7-C10-C11 67°; C7-C10-C11-C12 -67°,1.3
3,H25-N1-C2-O3 -11°; N1-C2-C4-C5 164°; N6-C7-C8-O9 115°; N6-C7-C10-C11 178°; C7-C10-C11-C12 -177°; hydrogen bond N1-H···N23 2.29 Å,1.7
4,H25-N1-C2-O3 -163°; N1-C2-C4-C5 157°; N6-C7-C8-O9 -27°; N6-C7-C10-C11 -172°; C7-C10-C11-C12 -58°,2.6

**NC(=O)[C@H]1CN[C@](F)([C@H](O)Br)CC[C@@H]1OC(F)(F)F**

conformer,shape,relative energy (kJ/mol)
1,H20-N1-C2-O3 7°; N1-C2-C4-C5 -11°; N6-C7-C9-O10 47°; C7-C9-O10-H27 176°; C13-C14-O15-C16 125°; hydrogen bond N1-H···N6 2.02 Å,0.0
2,H20-N1-C2-O3 7°; N1-C2-C4-C5 -12°; N6-C7-C9-O10 48°; C7-C9-O10-H27 175°; C13-C14-O15-C16 110°; hydrogen bond N1-H···N6 2.01 Å,0.2
3,H20-N1-C2-O3 -164°; N1-C2-C4-C5 48°; N6-C7-C9-O10 46°; C7-C9-O10-H27 -42°; C13-C14-O15-C16 125°; hydrogen bond O10-H···N6 2.13 Å,3.4
4,H20-N1-C2-O3 170°; N1-C2-C4-C5 56°; N6-C7-C9-O10 170°; C7-C9-O10-H27 -50°; C13-C14-O15-C16 126°,4.1
5,H20-N1-C2-O3 -173°; N1-C2-C4-C5 167°; N6-C7-C9-O10 48°; C7-C9-O10-H27 175°; C13-C14-O15-C16 68°; hydrogen bond N1-H···O15 2.27 Å,5.2

**NC(=O)[C@H]1CN[C@](F)([C@@H](O)Br)CC[C@H]1OC(F)(F)F**

conformer,shape,relative energy (kJ/mol)
1,H20-N1-C2-O3 160°; N1-C2-C4-C5 -35°; N6-C7-C9-O10 -62°; C7-C9-O10-H27 50°; C13-C14-O15-C16 -104°,0.0
2,H20-N1-C2-O3 -12°; N1-C2-C4-C5 163°; N6-C7-C9-O10 -60°; C7-C9-O10-H27 49°; C13-C14-O15-C16 -101°,3.5
3,H20-N1-C2-O3 -13°; N1-C2-C4-C5 165°; N6-C7-C9-O10 59°; C7-C9-O10-H27 58°; C13-C14-O15-C16 -99°,9.1